Relaxed molecules, calculated positions (Å). Atoms in no particular order

{"atoms": ["H", "C", "N", "O", "H", "H", "H", "C", "H", "C", "H", "H", "C", "C", "C", "H", "O", "H", "H", "H"],
 "positions": [[-1.696, -1.509, -1.075], [0.6, 1.669, 0.93], [2.198, -0.45, -0.468], [2.785, -1.488, -0.645], [-0.052, 2.112, 0.178], [0.583, -1.706, 0.017], [-0.365, 0.162, 2.988], [-0.103, -0.409, 2.108], [-0.24, -1.482, 2.149], [-1.492, -0.485, -1.404], [-1.912, 0.278, 0.33], [0.209, 0.785, -1.731], [0.011, -0.257, -1.48], [0.737, -0.644, -0.189], [0.383, 0.188, 1.016], [0.393, 2.142, 1.889], [-2.164, 0.45, -0.581], [1.629, 1.888, 0.645], [-1.921, -0.367, -2.396], [0.415, -0.874, -2.285]]}

Bonds of each atom but hydrogen, with their lengths:
C2: H5 1.089, C15 1.499, H16 1.089, H18 1.090
N3: O4 1.206, C14 1.500
O4: N3 1.206
C8: H7 1.081, H9 1.082, C15 1.336
C10: H1 1.095, C13 1.522, O17 1.415, H19 1.087
C13: C10 1.522, H12 1.090, C14 1.531, H20 1.092
C14: N3 1.500, H6 1.093, C13 1.531, C15 1.507
C15: C2 1.499, C8 1.336, C14 1.507
O17: C10 1.415, H11 0.961

Double bonds: N3=O4, C8=C15

SMILES: C=C(C)[C@@H](CCO)N=O

Atoms in the order of the SMILES: C8, C15, C2, C14, C13, C10, O17, N3, O4


{"atoms": ["N", "H", "O", "H", "H", "H", "H", "H", "C", "H", "H", "C", "Cl", "C", "C", "O"],
 "positions": [[0.056, 0.14, 0.376], [-0.764, -0.449, -2.877], [-1.613, -1.182, 1.187], [1.835, 0.928, -0.29], [-0.386, -1.181, 3.086], [-1.713, 0.292, -0.684], [1.818, 0.418, 1.423], [-0.427, 1.377, -1.201], [1.247, 0.862, 0.619], [-0.496, -1.658, -1.617], [0.83, -0.609, -2.138], [-0.648, 0.357, -0.885], [0.937, 2.581, 1.109], [-0.242, -0.652, -1.943], [-0.566, -0.598, 1.339], [0.133, -0.626, 2.495]]}

Bonds of each atom but hydrogen, with their lengths:
N1: C9 1.414, C12 1.460, C15 1.363
O3: C15 1.208
C9: N1 1.414, H4 1.085, H7 1.081, Cl13 1.814
C12: N1 1.460, H6 1.086, H8 1.090, C14 1.517
Cl13: C9 1.814
C14: H2 1.089, H10 1.088, H11 1.090, C12 1.517
C15: N1 1.363, O3 1.208, O16 1.351
O16: H5 0.963, C15 1.351

Double bond: O3=C15

SMILES: CCN(CCl)C(=O)O

Atoms in the order of the SMILES: C14, C12, N1, C9, Cl13, C15, O3, O16